# Conformers of C[C@@H]1[C@@H](NS(=O)(=O)C(C)(C)c2cnsn2)[C@@H]1[C@@H](N)C(C)(C)C (computed, isolated molecules, atoms numbered as in the SMILES, hydrogens last, machine-learned potential, ±0.4 kJ/mol)

conformer  shape                                                                                                                         ΔE (kJ/mol)
1          C2-C3-N4-S5 162°; C3-N4-S5-O6 123°; N4-S5-C8-C9 179°; S5-C8-C11-C12 68°; C3-C16-C17-N18 75°; hydrogen bond N18-H···O7 2.18 Å  0.0
2          C2-C3-N4-S5 139°; C3-N4-S5-O6 -169°; N4-S5-C8-C9 170°; S5-C8-C11-C12 -86°; C3-C16-C17-N18 57°                                 2.4
3          C2-C3-N4-S5 132°; C3-N4-S5-O6 121°; N4-S5-C8-C9 -60°; S5-C8-C11-C12 77°; C3-C16-C17-N18 50°; hydrogen bond N18-H···O7 2.28 Å  8.5
4          C2-C3-N4-S5 166°; C3-N4-S5-O6 -1°; N4-S5-C8-C9 55°; S5-C8-C11-C12 63°; C3-C16-C17-N18 72°; hydrogen bond N18-H···O6 2.21 Å    10.2
5          C2-C3-N4-S5 -106°; C3-N4-S5-O6 -18°; N4-S5-C8-C9 -73°; S5-C8-C11-C12 67°; C3-C16-C17-N18 70°                                  12.3